# Acidities, calculated (gas phase, 298.15 K, machine-learned potential, ±2 kJ/mol)

## COC(=O)CNS(=O)(=O)CBr

| ion formed | atom | deprotonation enthalpy (kJ/mol) |
| --- | --- | --- |
| COC(=O)C[N-]S(=O)(=O)CBr | N | 1404.3 |
| COC(=O)[CH-]NS(=O)(=O)CBr | C | 1448.7 |
| COC(=O)CNS(=O)(=O)[CH-]Br | C | 1480.9 |

## COC(=O)CNS(=O)(=O)CC#N

| ion formed | atom | deprotonation enthalpy (kJ/mol) |
| --- | --- | --- |
| COC(=O)C[N-]S(=O)(=O)CC#N | N | 1390.7 |
| COC(=O)CNS(=O)(=O)[CH-]C#N | C | 1411.9 |
| COC(=O)[CH-]NS(=O)(=O)CC#N | C | 1443.6 |

## COC(=O)CNS(=O)(=O)CC(=O)O

| ion formed | atom | deprotonation enthalpy (kJ/mol) |
| --- | --- | --- |
| COC(=O)CNS(=O)(=O)CC(=O)[O-] | O | 1357.5 |
| COC(=O)CNS(=O)(=O)[CH-]C(=O)O | C | 1404.8 |
| COC(=O)[CH-]NS(=O)(=O)CC(=O)O | C | 1422.1 |
| COC(=O)C[N-]S(=O)(=O)CC(=O)O | N | 1427.7 |

## COC(=O)CNS(=O)(=O)CC(=O)OC

| ion formed | atom | deprotonation enthalpy (kJ/mol) |
| --- | --- | --- |
| COC(=O)C[N-]S(=O)(=O)CC(=O)OC | N | 1425.0 |
| COC(=O)[CH-]S(=O)(=O)NCC(=O)OC | C | 1425.4 |
| COC(=O)[CH-]NS(=O)(=O)CC(=O)OC | C | 1477.5 |

## COC(=O)CNS(=O)(=O)CC(C)(C)C

| ion formed | atom | deprotonation enthalpy (kJ/mol) |
| --- | --- | --- |
| COC(=O)C[N-]S(=O)(=O)CC(C)(C)C | N | 1430.9 |
| COC(=O)[CH-]NS(=O)(=O)CC(C)(C)C | C | 1464.3 |
| COC(=O)CNS(=O)(=O)[CH-]C(C)(C)C | C | 1523.3 |

## COC(=O)CNS(=O)(=O)CC(C)C

| ion formed | atom | deprotonation enthalpy (kJ/mol) |
| --- | --- | --- |
| COC(=O)C[N-]S(=O)(=O)CC(C)C | N | 1436.5 |
| COC(=O)[CH-]NS(=O)(=O)CC(C)C | C | 1465.7 |
| COC(=O)CNS(=O)(=O)[CH-]C(C)C | C | 1524.3 |

## COC(=O)CNS(=O)(=O)CC=O

| ion formed | atom | deprotonation enthalpy (kJ/mol) |
| --- | --- | --- |
| COC(=O)CNS(=O)(=O)[CH-]C=O | C | 1397.2 |
| COC(=O)C[N-]S(=O)(=O)CC=O | N | 1406.0 |
| COC(=O)[CH-]NS(=O)(=O)CC=O | C | 1438.1 |

## COC(=O)CNS(=O)(=O)CCN

| ion formed | atom | deprotonation enthalpy (kJ/mol) |
| --- | --- | --- |
| COC(=O)C[N-]S(=O)(=O)CCN | N | 1437.2 |
| COC(=O)[CH-]NS(=O)(=O)CCN | C | 1469.1 |
| COC(=O)CNS(=O)(=O)[CH-]CN | C | 1522.9 |